## Acidities of C#CC1C(=O)NC(=O)C1[SiH3] (calculated, gas phase, 298.15 K, ±0.5 kcal/mol)

{"ion_formed": "C#CC1C(=O)[N-]C(=O)C1[SiH3]", "atom": "N", "deprotonation_enthalpy_kcal_per_mol": 334.1}
{"ion_formed": "C#C[C-]1C(=O)NC(=O)C1[SiH3]", "atom": "C", "deprotonation_enthalpy_kcal_per_mol": 336.9}
{"ion_formed": "C#CC1C(=O)NC(=O)[C-]1[SiH3]", "atom": "C", "deprotonation_enthalpy_kcal_per_mol": 341.5}
{"ion_formed": "[C-]#CC1C(=O)NC(=O)C1[SiH3]", "atom": "C", "deprotonation_enthalpy_kcal_per_mol": 363.5}